## Computed electron affinities of radicals (isolated molecules, 298.15 K, ±2 kJ/mol)

radical	anion	electron affinity (kJ/mol)
[CH2]S(=O)(=O)C1CCN(N)C(=O)C1	[CH2-]S(=O)(=O)C1CCN(N)C(=O)C1	249.7
CS(=O)(=O)[C]1CCN(N)C(=O)C1	CS(=O)(=O)[C-]1CCN(N)C(=O)C1	217.7
CS(=O)(=O)C1CCN([NH])C(=O)C1	CS(=O)(=O)C1CCN([NH-])C(=O)C1	135.4
CS(=O)(=O)C1[CH]C(=O)N(N)CC1	CS(=O)(=O)C1[CH-]C(=O)N(N)CC1	232.2
[CH2]S(=O)(=O)C1CCN(O)C(=O)C1	[CH2-]S(=O)(=O)C1CCN(O)C(=O)C1	265.7
CS(=O)(=O)[C]1CCN(O)C(=O)C1	CS(=O)(=O)[C-]1CCN(O)C(=O)C1	232.9
CS(=O)(=O)C1CCN([O])C(=O)C1	CS(=O)(=O)C1CCN([O-])C(=O)C1	201.5
CS(=O)(=O)C1[CH]C(=O)N(O)CC1	CS(=O)(=O)C1[CH-]C(=O)N(O)CC1	254.7